# Deprotonation enthalpies of C=CCC(=O)C=O, calculated (isolated molecules, 298.15 K, from a machine-learned potential, ±1.8 kJ/mol)

| ion formed | atom | deprotonation enthalpy (kJ/mol) |
| --- | --- | --- |
| C=C[CH-]C(=O)C=O | C | 1416.3 |